A relaxed molecule: computed positions (Å); atoms in no particular order

23
C7H12ClNO2
Cl 0.66 2.49 -3.01
C 0.73 0.92 0.78
N -1.30 -2.21 1.57
O -2.45 -1.81 1.69
H 0.80 1.88 1.29
H -0.72 1.62 -0.64
H -0.25 -0.07 -2.38
H 2.20 1.57 -1.51
C -0.34 -1.33 0.82
H 0.60 -1.88 0.84
H 1.74 0.49 0.76
H -0.91 -2.11 -1.10
C 0.26 1.13 -0.66
C 1.23 2.05 -1.38
H -1.20 0.45 1.62
H 1.10 -0.68 -1.44
H 1.36 2.98 -0.84
H -1.84 -0.71 -0.57
H 0.15 -0.16 2.56
C -0.83 -1.14 -0.60
C -0.21 0.00 1.55
C 0.11 -0.22 -1.36
O -0.87 -3.26 2.02

Bonds of each atom but hydrogen, with their lengths:
Cl1: C14 1.78
C2: H5 1.09, H11 1.10, C13 1.53, C21 1.52
N3: O4 1.22, C9 1.50, O23 1.22
O4: N3 1.22
C9: N3 1.50, H10 1.09, C20 1.51, C21 1.52
C13: C2 1.53, H6 1.10, C14 1.52, C22 1.53
C14: Cl1 1.78, H8 1.09, C13 1.52, H17 1.08
C20: C9 1.51, H12 1.09, H18 1.10, C22 1.52
C21: C2 1.52, C9 1.52, H15 1.09, H19 1.08
C22: H7 1.09, C13 1.53, H16 1.09, C20 1.52
O23: N3 1.22

Double bond: N3=O23

C13 [C@@H]: H6, C14, C22 clockwise seen from C2

SMILES: O=[N+]([O-])[C@@H]1CC[C@@H](CCl)CC1

Atoms in the order of the SMILES: O23, N3, O4, C9, C21, C2, C13, C14, Cl1, C22, C20